Reaction enthalpies from bond strengths (computed, gas phase, 298.15 K, bond dissociation enthalpies in kJ/mol, machine-learned potential, ±3 kJ/mol)

O=C(OCC(F)(F)F)C(O)C1CC1 + hydrogen ([H][H]) -> O=COCC(F)(F)F + hydroxymethylcyclopropane (OCC1CC1); broken C-C in O=C(OCC(F)(F)F)C(O)C1CC1 377.3, H-H in hydrogen ([H][H]) 435.4; formed C-H in O=COCC(F)(F)F 419.8, C-H in hydroxymethylcyclopropane (OCC1CC1) 394.0; ΔH 812.7 - 813.8 = -1.1 kJ/mol

O=C(OCC1CC1)C(O)Cc1ccccc1 + chloromethane (CCl) -> COC(=O)C(O)Cc1ccccc1 + chloromethylcyclopropane (ClCC1CC1); broken O-C in O=C(OCC1CC1)C(O)Cc1ccccc1 376.8, C-Cl in chloromethane (CCl) 349.7; formed O-C in COC(=O)C(O)Cc1ccccc1 376.5, C-Cl in chloromethylcyclopropane (ClCC1CC1) 344.1; ΔH 726.5 - 720.6 = 5.9 kJ/mol